Computed conformers (gas phase, atoms numbered as in the SMILES, hydrogens last, from a machine-learned potential, ±0.4 kJ/mol)

CC#CC(=O)C(=O)C=O:

| conformer | shape | energy above the lowest (kJ/mol) |
| --- | --- | --- |
| 1 | C3-C4-C6-O7 -44°; C4-C6-C8-O9 -31° | 0.00 |
| 2 | C3-C4-C6-O7 10°; C4-C6-C8-O9 -159° | 4.26 |

CC#CC(=O)C(=O)CF:

| conformer | shape | energy above the lowest (kJ/mol) |
| --- | --- | --- |
| 1 | C3-C4-C6-O7 0°; C4-C6-C8-F9 -180° | 0.00 |
| 2 | C3-C4-C6-O7 -34°; C4-C6-C8-F9 -49° | 7.23 |

CC#CC(=O)C(=O)OC:

| conformer | shape | energy above the lowest (kJ/mol) |
| --- | --- | --- |
| 1 | C3-C4-C6-O7 -1°; C4-C6-O8-C9 180° | 0.00 |
| 2 | C3-C4-C6-O7 1°; C4-C6-O8-C9 -180° | 0.04 |
| 3 | C3-C4-C6-O7 -178°; C4-C6-O8-C9 -180° | 4.16 |
| 4 | C3-C4-C6-O7 47°; C4-C6-O8-C9 11° | 25.90 |